Electron affinities of radicals (computed, isolated molecules, 298.15 K, machine-learned potential, ±2 kJ/mol)

{"radical": "[CH2]C(=O)NCNc1cccc(CO)c1", "anion": "[CH2-]C(=O)NCNc1cccc(CO)c1", "electron_affinity_kj_per_mol": 190}
{"radical": "CC(=O)[N]CNc1cccc(CO)c1", "anion": "CC(=O)[N-]CNc1cccc(CO)c1", "electron_affinity_kj_per_mol": 304}
{"radical": "CC(=O)NC[N]c1cccc(CO)c1", "anion": "CC(=O)NC[N-]c1cccc(CO)c1", "electron_affinity_kj_per_mol": 210}
{"radical": "CC(=O)NCNc1cccc(C[O])c1", "anion": "CC(=O)NCNc1cccc(C[O-])c1", "electron_affinity_kj_per_mol": 242}
{"radical": "[CH2]C(=O)NCNc1cccc(Cl)c1", "anion": "[CH2-]C(=O)NCNc1cccc(Cl)c1", "electron_affinity_kj_per_mol": 193}
{"radical": "CC(=O)[N]CNc1cccc(Cl)c1", "anion": "CC(=O)[N-]CNc1cccc(Cl)c1", "electron_affinity_kj_per_mol": 310}
{"radical": "CC(=O)NC[N]c1cccc(Cl)c1", "anion": "CC(=O)NC[N-]c1cccc(Cl)c1", "electron_affinity_kj_per_mol": 223}
{"radical": "[CH2]C(=O)NCNc1cccc(F)c1", "anion": "[CH2-]C(=O)NCNc1cccc(F)c1", "electron_affinity_kj_per_mol": 191}
{"radical": "CC(=O)[N]CNc1cccc(F)c1", "anion": "CC(=O)[N-]CNc1cccc(F)c1", "electron_affinity_kj_per_mol": 306}
{"radical": "CC(=O)NC[N]c1cccc(F)c1", "anion": "CC(=O)NC[N-]c1cccc(F)c1", "electron_affinity_kj_per_mol": 220}
{"radical": "[CH2]C(=O)NCNc1cccc(N(C)C)c1", "anion": "[CH2-]C(=O)NCNc1cccc(N(C)C)c1", "electron_affinity_kj_per_mol": 176}
{"radical": "CC(=O)[N]CNc1cccc(N(C)C)c1", "anion": "CC(=O)[N-]CNc1cccc(N(C)C)c1", "electron_affinity_kj_per_mol": 293}
{"radical": "CC(=O)NC[N]c1cccc(N(C)C)c1", "anion": "CC(=O)NC[N-]c1cccc(N(C)C)c1", "electron_affinity_kj_per_mol": 189}
{"radical": "[CH2]C(=O)NCNc1cccc(N)c1", "anion": "[CH2-]C(=O)NCNc1cccc(N)c1", "electron_affinity_kj_per_mol": 179}
{"radical": "CC(=O)[N]CNc1cccc(N)c1", "anion": "CC(=O)[N-]CNc1cccc(N)c1", "electron_affinity_kj_per_mol": 289}
{"radical": "CC(=O)NC[N]c1cccc(N)c1", "anion": "CC(=O)NC[N-]c1cccc(N)c1", "electron_affinity_kj_per_mol": 187}
{"radical": "CC(=O)NCNc1cccc([NH])c1", "anion": "CC(=O)NCNc1cccc([NH-])c1", "electron_affinity_kj_per_mol": 180}
{"radical": "[CH2]C(=O)NCNc1cccc(S(C)(=O)=O)c1", "anion": "[CH2-]C(=O)NCNc1cccc(S(C)(=O)=O)c1", "electron_affinity_kj_per_mol": 199}
{"radical": "CC(=O)[N]CNc1cccc(S(C)(=O)=O)c1", "anion": "CC(=O)[N-]CNc1cccc(S(C)(=O)=O)c1", "electron_affinity_kj_per_mol": 318}
{"radical": "CC(=O)NC[N]c1cccc(S(C)(=O)=O)c1", "anion": "CC(=O)NC[N-]c1cccc(S(C)(=O)=O)c1", "electron_affinity_kj_per_mol": 248}
{"radical": "[CH2]S(=O)(=O)c1cccc(NCNC(C)=O)c1", "anion": "[CH2-]S(=O)(=O)c1cccc(NCNC(C)=O)c1", "electron_affinity_kj_per_mol": 239}